# Bond dissociation enthalpies of CC(=O)OCC=NCBr, calculated (gas phase, 298.15 K, ±2 kJ/mol)

| bond | radicals formed | bond dissociation enthalpy (kJ/mol) |
| --- | --- | --- |
| C-Br | [CH2]N=CCOC(C)=O + bromine atom ([Br]) | 240.3 |
| C-N | CC(=O)OCC=[N] + [CH2]Br | 310.8 |
| C-O | CC([O])=O + [CH2]C=NCBr | 315.0 |
| C-H | CC(=O)O[CH]C=NCBr + hydrogen atom ([H]) | 346.8 |
| C-H | CC(=O)OCC=N[CH]Br + hydrogen atom ([H]) | 361.6 |
| C-C | [CH2]OC(C)=O + [CH]=NCBr | 375.0 |
| C-C | methyl radical ([CH3]) + O=[C]OCC=NCBr | 400.6 |
| C-H | CC(=O)OC[C]=NCBr + hydrogen atom ([H]) | 410.2 |
| C-H | [CH2]C(=O)OCC=NCBr + hydrogen atom ([H]) | 413.3 |
| C-O | acetyl radical (C[C]=O) + [O]CC=NCBr | 418.3 |